Bonds broken and formed (computed, gas phase, 298.15 K, bond dissociation enthalpies in kJ/mol, from a machine-learned potential, ±2 kJ/mol)

CS(=O)(=O)CC#CCC#N + BrBr (bromine) → CS(=O)(=O)CBr + N#CCC#CBr; broken C-C in CS(=O)(=O)CC#CCC#N 531, Br-Br in BrBr (bromine) 192; formed C-Br in CS(=O)(=O)CBr 288, C-Br in N#CCC#CBr 402; ΔH 723 - 690 = 33 kJ/mol